# Conformers, calculated (isolated molecules, atoms numbered as in the SMILES, hydrogens last, from a machine-learned potential, ±0.1 kcal/mol)

## C1CC[C@@H]2[C@@H]3NCC[C@@H]3C[C@@H]2SC1

conformer: shape | energy above the lowest (kcal/mol)
1: differs in other angles | 0.00
2: differs in other angles | 1.77
3: differs in other angles | 1.90
4: differs in other angles | 2.35
5: differs in other angles | 2.54

## C1CC[C@@H]2[C@@H]3NCC[C@H]3C[C@H]2SC1

1: differs in other angles | 0.00
2: differs in other angles | 3.61

## COC(=O)c1cc2c(C)c([C@@H](CO)[N+](=O)[O-])ccc2[nH]1

1: C1-O2-C3-O4 0°; O2-C3-C5-C6 1°; C8-C10-C11-C12 115°; C10-C11-C12-O13 -179°; C11-C12-O13-H31 -76° | 0.00
2: C1-O2-C3-O4 0°; O2-C3-C5-C6 0°; C8-C10-C11-C12 124°; C10-C11-C12-O13 -64°; C11-C12-O13-H31 66° | 1.75
3: C1-O2-C3-O4 0°; O2-C3-C5-C6 0°; C8-C10-C11-C12 124°; C10-C11-C12-O13 57°; C11-C12-O13-H31 63°; hydrogen bond O13-H···O16 2.09 Å | 2.26
4: C1-O2-C3-O4 0°; O2-C3-C5-C6 180°; C8-C10-C11-C12 115°; C10-C11-C12-O13 -65°; C11-C12-O13-H31 66° | 2.93

## CO/N=C(/N)[C@@]12NCC[C@@H]1N[C@](SC)(C(N)=O)O2

1: C1-O2-N3-C4 -170°; N3-C4-N5-H22 15°; N3-C4-C6-N7 -65°; N11-C12-S13-C14 -59°; N11-C12-C15-N16 -142°; hydrogen bond N7-H···O2 2.27 Å | 0.00
2: C1-O2-N3-C4 -174°; N3-C4-N5-H22 -147°; N3-C4-C6-N7 -68°; N11-C12-S13-C14 -168°; N11-C12-C15-N16 -110° | 0.02
3: C1-O2-N3-C4 -174°; N3-C4-N5-H22 15°; N3-C4-C6-N7 -53°; N11-C12-S13-C14 -65°; N11-C12-C15-N16 -126° | 0.35
4: C1-O2-N3-C4 -179°; N3-C4-N5-H22 17°; N3-C4-C6-N7 -60°; N11-C12-S13-C14 175°; N11-C12-C15-N16 22°; hydrogen bond N7-H···O2 2.12 Å | 1.38

## COC(=O)c1cc([S@@](C)=O)no1

1: C1-O2-C3-O4 0°; O2-C3-C5-C6 179°; C6-C7-S8-C9 -130° | 0.00
2: C1-O2-C3-O4 0°; O2-C3-C5-C6 -180°; C6-C7-S8-C9 -120° | 0.00
3: C1-O2-C3-O4 0°; O2-C3-C5-C6 -1°; C6-C7-S8-C9 -127° | 0.13

## C#CCNC(=O)[C@@H](N)C(N)=O

1: C2-C3-N4-C5 -125°; C3-N4-C5-O6 -3°; N4-C5-C7-N8 -5°; C5-C7-N8-H17 129°; C5-C7-C9-N10 50°; hydrogen bond N4-H···N8 2.10 Å; hydrogen bond N8-H···O11 2.06 Å; hydrogen bond N10-H···O6 2.01 Å | 0.00
2: C2-C3-N4-C5 180°; C3-N4-C5-O6 0°; N4-C5-C7-N8 -5°; C5-C7-N8-H17 -113°; C5-C7-C9-N10 50°; hydrogen bond N4-H···N8 2.13 Å; hydrogen bond N8-H···O11 2.07 Å; hydrogen bond N10-H···O6 2.01 Å | 0.13
3: C2-C3-N4-C5 124°; C3-N4-C5-O6 3°; N4-C5-C7-N8 -3°; C5-C7-N8-H17 -114°; C5-C7-C9-N10 49°; hydrogen bond N4-H···N8 2.10 Å; hydrogen bond N8-H···O11 2.06 Å; hydrogen bond N10-H···O6 2.00 Å | 0.14
4: C2-C3-N4-C5 107°; C3-N4-C5-O6 4°; N4-C5-C7-N8 -4°; C5-C7-N8-H17 -113°; C5-C7-C9-N10 49°; hydrogen bond N4-H···N8 2.11 Å; hydrogen bond N8-H···O11 2.06 Å; hydrogen bond N10-H···O6 2.00 Å | 0.17
5: C2-C3-N4-C5 162°; C3-N4-C5-O6 -4°; N4-C5-C7-N8 -174°; C5-C7-N8-H17 -124°; C5-C7-C9-N10 -119°; hydrogen bond N4-H···O11 2.00 Å; hydrogen bond N8-H···O6 2.06 Å | 0.64